Tautomeric equilibria (calculated, isolated molecules, 298.15 K, machine-learned potential, ±0.5 kcal/mol)

tautomer A             tautomer B                ΔH (A to B) (kcal/mol)  ΔG (A to B) (kcal/mol)  B at equilibrium (%)
C#Cc1cc(S)cc(N(C)C)c1  C#CC1=CC(N(C)C)=CC(=S)C1  18.0                    17.6                    <1